Geometry (calculated, gas phase, Å, at the energy minimum)

24
C7H13NO2S
H -0.5596 -1.4214 -4.3583
O -2.1068 -0.0887 1.3503
C 0.0220 1.0187 -0.7609
H -0.9546 -0.8947 -0.9125
H -0.8876 1.5614 -1.0204
H 0.8627 1.5081 -1.2531
H -0.2232 0.1339 3.4409
C 0.2663 0.9560 0.7573
C -0.0017 -0.4462 -1.1999
H 0.8779 1.7899 1.1043
H -1.6194 1.1306 3.9202
H -1.5027 -1.6521 -2.9229
C 1.1216 -1.0452 -0.3508
H 1.1063 -2.1337 -0.3299
H 2.0739 -0.7214 -0.7724
H 0.1740 -1.0417 1.5797
S -1.3364 1.1607 1.5901
C -0.7414 1.0768 3.2817
C 0.2557 -0.5977 -2.6825
H -0.0869 1.9253 3.4758
C 0.8906 -0.4271 1.0315
N -0.6696 -1.3187 -3.3662
H 1.8028 -0.3548 1.6200
O 1.2361 -0.1177 -3.2218

Structure: C[S@](=O)[C@H]1CC[C@H](C(N)=O)C1

24
C7H13NO2S
H 2.3408 -0.9400 3.1256
S 1.6725 -0.6031 0.9072
H 1.3802 -2.3198 2.5337
H -0.8387 1.3548 0.5548
O -0.9622 2.0823 -3.0637
C -0.9403 0.3746 -1.3826
C -1.4214 0.5779 0.0658
O 1.5375 0.8814 1.0116
H 1.0142 1.9031 -0.5856
H 0.2837 -2.3335 0.2005
C 1.4555 -1.2343 2.5682
H 0.5710 -0.7898 3.0170
C 0.1327 -0.7442 -1.3168
H 1.1123 -0.3830 -1.6332
H -1.9326 -1.4815 0.4894
N 0.6000 2.2571 -1.4373
H -0.1338 -1.5600 -1.9853
H -1.7705 0.0387 -1.9996
H 0.9496 3.1003 -1.8530
C 0.1596 -1.2504 0.1400
C -1.1552 -0.7603 0.7511
H -1.1377 -0.6845 1.8368
C -0.4466 1.6501 -2.0462
H -2.4706 0.8641 0.1015

Structure: C[S@](=O)[C@H]1CC[C@@H](C(N)=O)C1

24
C7H13NO2S
H -0.5951 -2.1564 1.5212
C 1.3688 1.3378 -2.8278
H 2.0376 2.0266 -2.3144
H -0.5459 1.6854 -0.2557
C -0.4345 -1.5389 0.6382
C -1.1583 -0.1832 0.7040
N -1.8079 0.1123 3.0249
H 1.4944 -0.9092 1.3917
H -2.2301 -0.2919 0.5320
H 1.6536 1.2482 -3.8728
C -0.9236 0.4635 2.0548
O 0.0107 1.2150 2.2731
H 0.3340 1.6641 -2.7520
S 1.5282 -0.2993 -2.1070
H 1.6073 -1.9501 -0.0269
C 0.9812 0.1245 -0.4301
H -0.7954 -2.0784 -0.2375
H -1.6736 0.4717 3.9515
C 1.0301 -1.1507 0.4374
C -0.4777 0.6119 -0.4101
H -0.9550 0.3461 -1.3556
H -2.5802 -0.4963 2.8382
O 0.4530 -1.1307 -2.7117
H 1.6782 0.8779 -0.0653

Structure: C[S@](=O)[C@@H]1CC[C@@H](C(N)=O)C1

39
C14H18ClNO4S
C -0.4504 0.6467 2.6927
H -3.1352 2.8190 4.2375
H -0.1876 -1.9456 -2.6374
H 1.5242 0.9765 -4.3368
C -0.7438 0.3051 -1.0617
C -2.3613 2.3692 4.8588
H 1.9464 -2.9637 -3.2204
C 1.0401 -0.1259 -2.5687
H -2.6471 2.4900 5.9025
H 0.9595 0.4868 1.0780
H 1.7245 1.8846 -2.8276
H -3.1715 0.4744 -0.0368
N 1.6649 -2.4101 -0.4736
H 0.0962 1.5693 -3.4735
H 0.3177 0.6975 3.4537
C -2.1804 0.8925 4.5090
H -3.1089 0.3545 4.7053
O 3.9636 -2.5232 -1.3185
C -0.0850 0.5223 1.3582
O 0.5786 0.1112 -1.2365
C -2.4194 0.5253 0.7376
O -1.5421 0.3220 -1.9652
H 1.1162 -1.8926 0.2000
C -1.0748 0.4589 0.3757
C 1.0979 1.1640 -3.3521
S 2.9622 -1.5532 -1.0093
H -1.4145 0.4547 5.1500
H 1.9711 -3.3104 -0.1312
H -0.1621 -1.0858 -4.1963
C -1.7924 0.7082 3.0689
H 3.2529 -0.3156 -2.9222
C -2.7701 0.6468 2.0732
C 0.4062 -1.3260 -3.3038
C 1.8083 -1.9295 -3.5135
Cl 2.4326 -1.7716 -5.1703
H -1.4371 2.9206 4.6900
H -3.8152 0.6907 2.3522
O 3.2377 -0.4581 -0.1372
C 2.3984 -0.8795 -2.5507

Structure: CCc1ccc(C(=O)O[C@]2(C)C[C@@H](Cl)[C@@H]2S(N)(=O)=O)cc1

24
C7H12N2O3
H -1.3929 0.4285 1.9538
H 2.7257 0.6579 -0.6471
H -1.6182 -3.5638 1.4223
N -0.8053 -0.4352 -1.3107
H -2.2911 -0.5101 0.1447
O -0.0360 -2.7838 -0.0031
H 0.0175 -0.9946 -1.5143
C -0.9761 -2.1420 0.4041
C 0.3154 1.3982 0.9888
N 1.8331 0.1798 -0.6428
C 0.6341 1.8692 -1.7752
H -1.2617 1.5311 -0.8927
O 1.9700 -0.7142 0.4685
H 1.6142 -1.5448 0.1306
H -0.2951 2.2997 1.0294
C 0.8029 1.1945 -0.4188
O -1.8914 -2.6557 1.2369
C -0.5621 0.1359 1.3133
H 0.0572 -0.5458 1.8881
H 1.1048 1.4878 1.7349
H 0.3362 2.9046 -1.8520
C -1.2188 -0.6900 0.0998
H 1.3563 1.5458 -2.5106
C -0.4189 0.9470 -1.2480

Structure: O=C(O)[C@H]1CC[C@]2(NO)C[C@H]2N1